Relaxed molecules, calculated positions (pm). Atoms in the order of the SMILES, hydrogens last

**Cc1ccc([C@H]2C(=O)NC(=O)[C@@H]2[SiH3])cc1**

atom  x (pm)  y (pm)  z (pm)
C1    25.0    -435.0  -122.7
C2    7.3     -294.4  -73.2
C3    -99.3   -260.6  9.9
C4    -114.3  -131.1  58.3
C5    -23.4   -31.6   23.9
C6    -38.7   108.1   79.1
C7    66.4    132.2   187.7
O8    73.3    79.2    295.4
N9    155.3   226.1   138.7
C10   121.1   279.3   15.3
O11   187.1   359.5   -45.8
C12   -12.6   220.6   -23.1
Si13  -144.9  355.2   -18.2
C14   83.6    -64.7   -59.5
C15   98.4    -194.3  -107.1
H16   77.0    -436.9  -218.3
H17   83.7    -493.7  -52.0
H18   -71.2   -484.6  -135.0
H19   -171.7  -336.3  37.0
H20   -197.6  -107.2  123.1
H21   -136.4  115.6   127.1
H22   237.1   255.6   189.6
H23   -6.3    183.6   -125.5
H24   -149.4  409.0   119.2
H25   -274.3  292.2   -50.1
H26   -114.2  461.9   -114.6
H27   156.0   10.5    -87.9
H28   181.8   -217.9  -171.8

**C=CCOC/C=C\c1ccco1**

atom  x (pm)  y (pm)  z (pm)
C1    -111.9  39.5    -353.0
C2    19.7    30.3    -335.3
C3    88.2    -91.9   -282.1
O4    165.6   -64.8   -166.7
C5    85.1    -37.5   -53.4
C6    177.5   -12.2   61.4
C7    142.9   14.3    188.1
C8    9.4     24.3    241.9
C9    -35.0   47.6    368.8
C10   -177.6  45.8    363.2
C11   -209.6  21.8    233.6
O12   -97.4   8.3     158.2
H13   -157.6  128.7   -393.4
H14   -177.4  -42.9   -327.7
H15   84.2    113.9   -359.9
H16   158.6   -130.6  -355.6
H17   14.0    -169.9  -260.8
H18   20.4    48.8    -71.6
H19   19.3    -122.8  -33.0
H20   282.8   -16.8   36.4
H21   221.2   30.2    261.0
H22   27.2    63.8    455.0
H23   -246.9  60.4    444.1
H24   -302.7  12.2    181.2